# Computed bond dissociation enthalpy by substituent (gas phase, 298.15 K, machine-learned potential, ±0.02 eV)

substituent: molecule, product, bond dissociation enthalpy (eV)
2-oxopropyl: CC(=O)CC(Cl)CCN, CC(=O)CC(Cl)C[CH]N + [H], 3.931
chloro: NCCC(Cl)Cl, N[CH]CC(Cl)Cl + [H], 3.989
H: NCCCCl, N[CH]CCCl + [H], 3.990
difluoromethyl: NCCC(Cl)C(F)F, N[CH]CC(Cl)C(F)F + [H], 4.003
benzyl: NCCC(Cl)Cc1ccccc1, N[CH]CC(Cl)Cc1ccccc1 + [H], 4.004
aminomethyl: NCCC(Cl)CN, N[CH]CC(Cl)CN + [H], 4.038